# Bond strengths, computed (gas phase, 298.15 K, some bonds left out, from a machine-learned potential, ±1.9 kJ/mol)

## OCCc1cnsn1

{"bond": "C-O", "radicals_formed": "hydroxyl radical ([OH]) + [CH2]Cc1cnsn1", "bond_dissociation_enthalpy_kj_per_mol": 404}
{"bond": "C-C", "radicals_formed": "[CH2]O + [CH2]c1cnsn1", "bond_dissociation_enthalpy_kj_per_mol": 326}
{"bond": "C-C", "radicals_formed": "[CH2]CO + [c]1cnsn1", "bond_dissociation_enthalpy_kj_per_mol": 449}
{"bond": "O-H", "radicals_formed": "[O]CCc1cnsn1 + hydrogen atom ([H])", "bond_dissociation_enthalpy_kj_per_mol": 447}
{"bond": "C-H", "radicals_formed": "O[CH]Cc1cnsn1 + hydrogen atom ([H])", "bond_dissociation_enthalpy_kj_per_mol": 396}
{"bond": "C-H", "radicals_formed": "OC[CH]c1cnsn1 + hydrogen atom ([H])", "bond_dissociation_enthalpy_kj_per_mol": 377}
{"bond": "C-H", "radicals_formed": "OCCc1[c]nsn1 + hydrogen atom ([H])", "bond_dissociation_enthalpy_kj_per_mol": 473}

## CS(=O)(=O)CNCF

{"bond": "C-S", "radicals_formed": "methyl radical ([CH3]) + O=[S](=O)CNCF", "bond_dissociation_enthalpy_kj_per_mol": 293}
{"bond": "C-S", "radicals_formed": "C[S](=O)=O + [CH2]NCF", "bond_dissociation_enthalpy_kj_per_mol": 276}
{"bond": "C-N", "radicals_formed": "[CH2]S(C)(=O)=O + [NH]CF", "bond_dissociation_enthalpy_kj_per_mol": 371}
{"bond": "C-N", "radicals_formed": "CS(=O)(=O)C[NH] + [CH2]F", "bond_dissociation_enthalpy_kj_per_mol": 387}
{"bond": "C-F", "radicals_formed": "[CH2]NCS(C)(=O)=O + fluorine atom ([F])", "bond_dissociation_enthalpy_kj_per_mol": 465}
{"bond": "C-H", "radicals_formed": "[CH2]S(=O)(=O)CNCF + hydrogen atom ([H])", "bond_dissociation_enthalpy_kj_per_mol": 437}
{"bond": "C-H", "radicals_formed": "CS(=O)(=O)[CH]NCF + hydrogen atom ([H])", "bond_dissociation_enthalpy_kj_per_mol": 383}
{"bond": "N-H", "radicals_formed": "CS(=O)(=O)C[N]CF + hydrogen atom ([H])", "bond_dissociation_enthalpy_kj_per_mol": 420}
{"bond": "C-H", "radicals_formed": "CS(=O)(=O)CN[CH]F + hydrogen atom ([H])", "bond_dissociation_enthalpy_kj_per_mol": 416}

## CCc1ccc(O)o1

{"bond": "C-C", "radicals_formed": "methyl radical ([CH3]) + [CH2]c1ccc(O)o1", "bond_dissociation_enthalpy_kj_per_mol": 305}
{"bond": "C-O", "radicals_formed": "CCc1cc[c]o1 + hydroxyl radical ([OH])", "bond_dissociation_enthalpy_kj_per_mol": 491}
{"bond": "C-H", "radicals_formed": "[CH2]Cc1ccc(O)o1 + hydrogen atom ([H])", "bond_dissociation_enthalpy_kj_per_mol": 427}
{"bond": "C-H", "radicals_formed": "C[CH]c1ccc(O)o1 + hydrogen atom ([H])", "bond_dissociation_enthalpy_kj_per_mol": 349}
{"bond": "C-H", "radicals_formed": "CCc1[c]cc(O)o1 + hydrogen atom ([H])", "bond_dissociation_enthalpy_kj_per_mol": 500}
{"bond": "C-H", "radicals_formed": "CCc1c[c]c(O)o1 + hydrogen atom ([H])", "bond_dissociation_enthalpy_kj_per_mol": 508}
{"bond": "O-H", "radicals_formed": "CCc1ccc([O])o1 + hydrogen atom ([H])", "bond_dissociation_enthalpy_kj_per_mol": 272}

## NC(=O)CC(O)CC(N)=O

{"bond": "C-N", "radicals_formed": "amino radical ([NH2]) + NC(=O)CC(O)C[C]=O", "bond_dissociation_enthalpy_kj_per_mol": 423}
{"bond": "C-C", "radicals_formed": "N[C]=O + [CH2]C(O)CC(N)=O", "bond_dissociation_enthalpy_kj_per_mol": 381}
{"bond": "C-C", "radicals_formed": "[CH2]C(N)=O + NC(=O)C[CH]O", "bond_dissociation_enthalpy_kj_per_mol": 358}
{"bond": "C-O", "radicals_formed": "NC(=O)C[CH]CC(N)=O + hydroxyl radical ([OH])", "bond_dissociation_enthalpy_kj_per_mol": 410}
{"bond": "N-H", "radicals_formed": "[NH]C(=O)CC(O)CC(N)=O + hydrogen atom ([H])", "bond_dissociation_enthalpy_kj_per_mol": 476}
{"bond": "C-H", "radicals_formed": "NC(=O)[CH]C(O)CC(N)=O + hydrogen atom ([H])", "bond_dissociation_enthalpy_kj_per_mol": 406}
{"bond": "C-H", "radicals_formed": "NC(=O)C[C](O)CC(N)=O + hydrogen atom ([H])", "bond_dissociation_enthalpy_kj_per_mol": 388}
{"bond": "O-H", "radicals_formed": "NC(=O)CC([O])CC(N)=O + hydrogen atom ([H])", "bond_dissociation_enthalpy_kj_per_mol": 451}